**Electron affinities of radicals, computed (isolated molecules, 298.15 K, ±0.6 kcal/mol)**

radical: anion, electron affinity (kcal/mol)
- CCCNS(=O)(=O)[CH]N(C)C: CCCNS(=O)(=O)[CH-]N(C)C, 35.7
- O=C[C]1CCC(c2ccccc2)C1: O=C[C-]1CCC(c2ccccc2)C1, 39.4
- C[CH]C(=O)Nc1cccc(C2CC2)c1: C[CH-]C(=O)Nc1cccc(C2CC2)c1, 39.8
- COC(=O)[CH]Nc1cccc(C#N)c1: COC(=O)[CH-]Nc1cccc(C#N)c1, 40.5
- C[Si](C)(C)CC(=N[O])c1ccc(N)cc1: C[Si](C)(C)CC(=N[O-])c1ccc(N)cc1, 42.6
- COC(=O)[C]1CCN(c2ccccc2)C(=O)C1: COC(=O)[C-]1CCN(c2ccccc2)C(=O)C1, 43.4
- C[Si](C)(C)CC(=NO)c1ccc([NH])cc1: C[Si](C)(C)CC(=NO)c1ccc([NH-])cc1, 45.7
- COC(=O)C1[CH]C(=O)N(c2ccccc2)CC1: COC(=O)C1[CH-]C(=O)N(c2ccccc2)CC1, 45.8
- FCN=CC[S]: FCN=CC[S-], 55.7
- [CH2]S(=O)(=O)c1nccc(CN)n1: [CH2-]S(=O)(=O)c1nccc(CN)n1, 55.7
- COC(=O)C[N]c1cccc(C#N)c1: COC(=O)C[N-]c1cccc(C#N)c1, 57.1
- CCC(=O)[N]c1cccc(C2CC2)c1: CCC(=O)[N-]c1cccc(C2CC2)c1, 61.4
- NC(=O)N1CCC(F)[CH]C1=O: NC(=O)N1CCC(F)[CH-]C1=O, 61.6
- CSB[CH]C=O: CSB[CH-]C=O, 67.8
- CCC[N]S(=O)(=O)CN(C)C: CCC[N-]S(=O)(=O)CN(C)C, 68.3
- [NH]C(=O)N1CCC(F)CC1=O: [NH-]C(=O)N1CCC(F)CC1=O, 70.0